A relaxed molecule: calculated positions (Å); atoms in the order of the SMILES, hydrogens last

CSC[C@@H](N)C=O

atom  x (Å)   y (Å)   z (Å)
C1    1.955   -0.975  0.406
S2    1.157   -0.837  -1.205
C3    0.272   0.727   -1.029
C4    -1.039  0.659   -0.243
N5    -1.944  -0.298  -0.833
C6    -0.782  0.468   1.238
O7    -1.317  -0.375  1.915
H8    1.248   -1.196  1.200
H9    2.509   -0.065  0.634
H10   2.659   -1.800  0.327
H11   0.945   1.467   -0.594
H12   0.042   1.039   -2.046
H13   -1.481  1.662   -0.315
H14   -1.449  -1.175  -0.956
H15   -2.700  -0.492  -0.188
H16   -0.075  1.191   1.690